Acidities of O=[N+]([O-])Oc1cccc(CS)c1 (calculated, gas phase, 298.15 K, ±2 kJ/mol)

ion formed: atom | deprotonation enthalpy (kJ/mol)
O=[N+]([O-])Oc1cccc(C[S-])c1: S | 1434.6